**Computed effects of one substituent (gas phase, 298.15 K, from a machine-learned potential, ±0.02 eV)**

Bond dissociation enthalpy:

| substituent | molecule | product | bond dissociation enthalpy (eV) |
| --- | --- | --- | --- |
| cyclopropyl | CCN1CCC(C2CC2)CC1 | CCN1C[CH]C(C2CC2)CC1 + [H] | 4.273 |
| chloro | CCN1CCC(Cl)CC1 | CCN1C[CH]C(Cl)CC1 + [H] | 4.317 |
| tert-butyl | CCN1CCC(C(C)(C)C)CC1 | CCN1C[CH]C(C(C)(C)C)CC1 + [H] | 4.322 |
| mercapto | CCN1CCC(S)CC1 | CCN1C[CH]C(S)CC1 + [H] | 4.338 |
| dimethylamino | CCN1CCC(N(C)C)CC1 | CCN1C[CH]C(N(C)C)CC1 + [H] | 4.340 |
| carbamoyl | CCN1CCC(C(N)=O)CC1 | CCN1C[CH]C(C(N)=O)CC1 + [H] | 4.342 |
| isopropyl | CCN1CCC(C(C)C)CC1 | CCN1C[CH]C(C(C)C)CC1 + [H] | 4.344 |
| H | CCN1CCCCC1 | CCN1C[CH]CCC1 + [H] | 4.345 |
| phenyl | CCN1CCC(c2ccccc2)CC1 | CCN1C[CH]C(c2ccccc2)CC1 + [H] | 4.347 |
| methylsulfonyl | CCN1CCC(S(C)(=O)=O)CC1 | CCN1C[CH]C(S(C)(=O)=O)CC1 + [H] | 4.347 |
| aminomethyl | CCN1CCC(CN)CC1 | CCN1C[CH]C(CN)CC1 + [H] | 4.352 |
| ethyl | CCC1CCN(CC)CC1 | CCC1[CH]CN(CC)CC1 + [H] | 4.354 |
| benzyl | CCN1CCC(Cc2ccccc2)CC1 | CCN1C[CH]C(Cc2ccccc2)CC1 + [H] | 4.358 |
| methyl | CCN1CCC(C)CC1 | CCN1C[CH]C(C)CC1 + [H] | 4.359 |
| hydroxymethyl | CCN1CCC(CO)CC1 | CCN1C[CH]C(CO)CC1 + [H] | 4.359 |
| amino | CCN1CCC(N)CC1 | CCN1C[CH]C(N)CC1 + [H] | 4.363 |
| formyl | CCN1CCC(C=O)CC1 | CCN1C[CH]C(C=O)CC1 + [H] | 4.364 |
| acetyl | CCN1CCC(C(C)=O)CC1 | CCN1C[CH]C(C(C)=O)CC1 + [H] | 4.365 |
| acetamido | CCN1CCC(NC(C)=O)CC1 | CCN1C[CH]C(NC(C)=O)CC1 + [H] | 4.367 |
| vinyl | C=CC1CCN(CC)CC1 | C=CC1[CH]CN(CC)CC1 + [H] | 4.367 |
| hydroxy | CCN1CCC(O)CC1 | CCN1C[CH]C(O)CC1 + [H] | 4.368 |
| methoxycarbonyl | CCN1CCC(C(=O)OC)CC1 | CCN1C[CH]C(C(=O)OC)CC1 + [H] | 4.377 |
| methoxy | CCN1CCC(OC)CC1 | CCN1C[CH]C(OC)CC1 + [H] | 4.380 |
| carboxy | CCN1CCC(C(=O)O)CC1 | CCN1C[CH]C(C(=O)O)CC1 + [H] | 4.385 |
| fluoro | CCN1CCC(F)CC1 | CCN1C[CH]C(F)CC1 + [H] | 4.392 |
| methylthio | CCN1CCC(SC)CC1 | CCN1C[CH]C(SC)CC1 + [H] | 4.392 |
| trifluoromethyl | CCN1CCC(C(F)(F)F)CC1 | CCN1C[CH]C(C(F)(F)F)CC1 + [H] | 4.395 |
| ethynyl | C#CC1CCN(CC)CC1 | C#CC1[CH]CN(CC)CC1 + [H] | 4.396 |
| acetoxy | CCN1CCC(OC(C)=O)CC1 | CCN1C[CH]C(OC(C)=O)CC1 + [H] | 4.407 |
| cyano | CCN1CCC(C#N)CC1 | CCN1C[CH]C(C#N)CC1 + [H] | 4.414 |
| nitro | CCN1CCC([N+](=O)[O-])CC1 | CCN1C[CH]C([N+](=O)[O-])CC1 + [H] | 4.432 |

Deprotonation enthalpy:

| substituent | molecule | product | deprotonation enthalpy (eV) |
| --- | --- | --- | --- |
| nitro | O=C(OC[N+](=O)[O-])C(O)c1ccccc1 | O=C(O[CH-][N+](=O)[O-])C(O)c1ccccc1 | 14.997 |
| formyl | O=CCOC(=O)C(O)c1ccccc1 | O=C[CH-]OC(=O)C(O)c1ccccc1 | 15.107 |
| acetyl | CC(=O)COC(=O)C(O)c1ccccc1 | CC(=O)[CH-]OC(=O)C(O)c1ccccc1 | 15.283 |
| carboxy | O=C(O)COC(=O)C(O)c1ccccc1 | O=C(O)[CH-]OC(=O)C(O)c1ccccc1 | 15.388 |
| cyano | N#CCOC(=O)C(O)c1ccccc1 | N#C[CH-]OC(=O)C(O)c1ccccc1 | 15.459 |
| methylsulfonyl | CS(=O)(=O)COC(=O)C(O)c1ccccc1 | CS(=O)(=O)[CH-]OC(=O)C(O)c1ccccc1 | 15.551 |
| methoxycarbonyl | COC(=O)COC(=O)C(O)c1ccccc1 | COC(=O)[CH-]OC(=O)C(O)c1ccccc1 | 15.634 |
| carbamoyl | NC(=O)COC(=O)C(O)c1ccccc1 | NC(=O)[CH-]OC(=O)C(O)c1ccccc1 | 15.755 |